## Interaction energies of N#CC(=O)C=O and C#N (hydrogen cyanide), C···N (calculated, isolated molecules, molecules kept rigid in the shapes that they have in contact, zero with the same shapes far apart, ±0.1 kcal/mol)

distance (Å),interaction energy (kcal/mol)
2.49,-3.3
2.69,-5.2
2.89,-5.7
3.09,-5.4
3.29,-4.8
3.59,-3.9
3.89,-3.0
4.39,-2.0
4.89,-1.4
5.89,-0.7
6.89,-0.4
8.89,-0.2